# Bond strengths of NC(=O)N1CCC(C(F)(F)F)C1 (computed, isolated molecules, 298.15 K, ±0.5 kcal/mol)

bond	radicals formed	bond dissociation enthalpy (kcal/mol)
C-N	[NH2] (amino radical) + O=[C]N1CCC(C(F)(F)F)C1	97.0
C-N	N[C]=O + FC(F)(F)C1CC[N]C1	88.3
C-C	NC(=O)N1C[CH]CC1 + F[C](F)F	98.8
C-F	NC(=O)N1CCC([C](F)F)C1 + [F] (fluorine atom)	127.4
N-H	[NH]C(=O)N1CCC(C(F)(F)F)C1 + [H] (hydrogen atom)	107.8
C-H	NC(=O)N1[CH]CC(C(F)(F)F)C1 + [H] (hydrogen atom)	91.8
C-H	NC(=O)N1C[CH]C(C(F)(F)F)C1 + [H] (hydrogen atom)	99.4
C-H	NC(=O)N1CC[C](C(F)(F)F)C1 + [H] (hydrogen atom)	99.6
C-H	NC(=O)N1[CH]C(C(F)(F)F)CC1 + [H] (hydrogen atom)	90.7